## Bonds broken and formed (computed, gas phase, 298.15 K, bond dissociation enthalpies in kcal/mol, ±0.5 kcal/mol)

N#CCC(N)CCN + ClCl → N#CCC(N)CCl + NCCl
Broken: C-C in N#CCC(N)CCN 83.8, Cl-Cl in ClCl 57.8
Formed: C-Cl in N#CCC(N)CCl 85.4, C-Cl in NCCl 81.9
ΔH = 141.6 - 167.3 = -25.7 kcal/mol

C#Cc1cccc(C=CCSC)c1 + Br → CSCC=Cc1cccc(Br)c1 + C#C
Broken: C-C in C#Cc1cccc(C=CCSC)c1 139.6, Br-H in Br 87.2
Formed: C-Br in CSCC=Cc1cccc(Br)c1 82.0, C-H in C#C 133.2
ΔH = 226.8 - 215.2 = 11.6 kcal/mol

C=CCCC(C)C(C)C + Cl → C=CCCC(CCl)C(C)C + [H][H]
Broken: C-H in C=CCCC(C)C(C)C 100.9, Cl-H in Cl 103.0
Formed: C-Cl in C=CCCC(CCl)C(C)C 84.6, H-H in [H][H] 104.1
ΔH = 203.9 - 188.7 = 15.2 kcal/mol